Calculated electron affinities of radicals (isolated molecules, 298.15 K, ±2 kJ/mol):

radical: anion, electron affinity (kJ/mol)
CC(C)(C)[C](O)C(=O)OCCN: CC(C)(C)[C-](O)C(=O)OCCN, 138
CC(C)(C)C([O])C(=O)OCCN: CC(C)(C)C([O-])C(=O)OCCN, 270
CC(C)(C)C(O)C(=O)OCC[NH]: CC(C)(C)C(O)C(=O)OCC[NH-], 134
CCCOP([O])(=O)O: CCCOP(=O)([O-])O, 413
[CH2]C(=O)c1cccc(NC(=O)CF)c1: [CH2-]C(=O)c1cccc(NC(=O)CF)c1, 219
CC(=O)c1cccc([N]C(=O)CF)c1: CC(=O)c1cccc([N-]C(=O)CF)c1, 320
CC(=O)c1cccc(NC(=O)[CH]F)c1: CC(=O)c1cccc(NC(=O)[CH-]F)c1, 198
CC1N(C=Cc2ccoc2)C[N]CC1(O)CN: CC1N(C=Cc2ccoc2)C[N-]CC1(O)CN, 185
CC1N(C=Cc2ccoc2)CNCC1([O])CN: CC1N(C=Cc2ccoc2)CNCC1([O-])CN, 253
CC1N(C=Cc2ccoc2)CNCC1(O)C[NH]: CC1N(C=Cc2ccoc2)CNCC1(O)C[NH-], 164
[S]CC1CC1: [S-]CC1CC1, 198